Electron affinities of radicals, computed (gas phase, 298.15 K, ±0.02 eV)

radical	anion	electron affinity (eV)
C=CC([O])C=CN	C=CC([O-])C=CN	2.304
C=CC(O)C=C[NH]	C=CC(O)C=C[NH-]	1.752
[CH2]C(=O)c1ccc(N(C)C)s1	[CH2-]C(=O)c1ccc(N(C)C)s1	1.959
CCC=CC(=O)[CH]C#N	CCC=CC(=O)[CH-]C#N	2.907
O=C1C=C(CF)C=C[N]1	O=c1cc(CF)cc[n-]1	2.911